# Proton affinities, computed (isolated molecules, 298.15 K, from a machine-learned potential, ±3 kJ/mol)

## c1cc2c(cc1NCC1CCCC3CSCC13)CCCC2

ion formed                            atom  proton affinity (kJ/mol)
c1cc2c(cc1[NH2+]CC1CCCC3CSCC13)CCCC2  N     944
c1cc2c(cc1NCC1CCCC3C[SH+]CC13)CCCC2   S     889

## c1cc2c(cc1NCc1nncc3cocc13)CCCCS2

ion formed                             atom  proton affinity (kJ/mol)
c1cc2c(cc1NCc1[nH+]ncc3cocc13)CCCCS2   N     984
c1cc2c(cc1NCc1n[nH+]cc3cocc13)CCCCS2   N     967
c1cc2c(cc1[NH2+]Cc1nncc3cocc13)CCCCS2  N     952
c1cc2c(cc1NCc1nncc3cocc13)CCCC[SH+]2   S     905

## c1cc2c(cc1OC1CCCCCS1)NCC2

ion formed                      atom  proton affinity (kJ/mol)
c1cc2c(cc1OC1CCCCCS1)[NH2+]CC2  N     940
c1cc2c(cc1OC1CCCCC[SH+]1)NCC2   S     884
c1cc2c(cc1[OH+]C1CCCCCS1)NCC2   O     862

## c1cc2c(cn1)C1NCCC(Sc3cc[nH]n3)C1CCC2

ion formed                                 atom  proton affinity (kJ/mol)
c1cc(SC2CCNC3c4c[nH+]ccc4CCCC23)n[nH]1     N     987
c1cc2c(cn1)C1[NH2+]CCC(Sc3cc[nH]n3)C1CCC2  N     965
c1cc2c(cn1)C1NCCC(Sc3cc[nH][nH+]3)C1CCC2   N     933
c1cc2c(cn1)C1NCCC([SH+]c3cc[nH]n3)C1CCC2   S     868

## c1cc2c(cn1)CC2

ion formed          atom  proton affinity (kJ/mol)
c1cc2c(c[nH+]1)CC2  N     957

## c1cc2c(cn1)CCC2

ion formed           atom  proton affinity (kJ/mol)
c1cc2c(c[nH+]1)CCC2  N     963